# Computed enthalpies of homolysis (isolated molecules, 298.15 K, some bonds left out, ±0.02 eV)

## Sc1nc2ccc(-c3ccccc3)cc2[nH]1

bond	radicals formed	enthalpy of homolysis (eV)
S-H	[S]c1nc2ccc(-c3ccccc3)cc2[nH]1 + [H] (hydrogen atom)	3.392
C-S	[SH] (sulfanyl radical) + [c]1nc2ccc(-c3ccccc3)cc2[nH]1	3.982
N-H	SC1=Nc2ccc(-c3ccccc3)cc2[N]1 + [H] (hydrogen atom)	4.000
C-H	Sc1nc2ccc(-c3[c]cccc3)cc2[nH]1 + [H] (hydrogen atom)	4.870
C-H	Sc1nc2ccc(-c3c[c]ccc3)cc2[nH]1 + [H] (hydrogen atom)	4.879
C-H	Sc1nc2c[c]c(-c3ccccc3)cc2[nH]1 + [H] (hydrogen atom)	4.897
C-H	Sc1nc2ccc(-c3cc[c]cc3)cc2[nH]1 + [H] (hydrogen atom)	4.899
C-H	Sc1nc2ccc(-c3ccccc3)[c]c2[nH]1 + [H] (hydrogen atom)	4.927
C-H	Sc1nc2[c]cc(-c3ccccc3)cc2[nH]1 + [H] (hydrogen atom)	4.968
C-C	Sc1nc2cc[c]cc2[nH]1 + [c]1ccccc1 (phenyl radical)	5.135

## COC1=CC(=O)C=CC1=O

bond	radicals formed	enthalpy of homolysis (eV)
C-O	[CH3] (methyl radical) + [O]C1=CC(=O)C=CC1=O	3.030
C-H	[CH2]OC1=CC(=O)C=CC1=O + [H] (hydrogen atom)	4.310
C-O	C[O] (methoxy radical) + O=C1[C]=CC(=O)C=C1	4.520
C-H	COC1=CC(=O)C=[C]C1=O + [H] (hydrogen atom)	4.915
C-H	COC1=CC(=O)[C]=CC1=O + [H] (hydrogen atom)	4.916
C-H	COC1=[C]C(=O)C=CC1=O + [H] (hydrogen atom)	4.942

## C#CCNc1cccc(O)c1

bond	radicals formed	enthalpy of homolysis (eV)
C-N	C#C[CH2] + [NH]c1cccc(O)c1	2.602
C-H	C#C[CH]Nc1cccc(O)c1 + [H] (hydrogen atom)	3.471
O-H	C#CCNc1cccc([O])c1 + [H] (hydrogen atom)	3.757
N-H	C#CC[N]c1cccc(O)c1 + [H] (hydrogen atom)	3.864
C-N	C#CC[NH] + Oc1c[c]ccc1	4.382
C-O	C#CCNc1c[c]ccc1 + [OH] (hydroxyl radical)	4.838
C-H	C#CCNc1c[c]cc(O)c1 + [H] (hydrogen atom)	4.881
C-H	C#CCNc1[c]c(O)ccc1 + [H] (hydrogen atom)	4.924
C-H	C#CCNc1[c]ccc(O)c1 + [H] (hydrogen atom)	4.926
C-C	[C]#C + [CH2]Nc1cccc(O)c1	4.944
C-H	C#CCNc1cc[c]c(O)c1 + [H] (hydrogen atom)	4.959
C-H	[C]#CCNc1cccc(O)c1 + [H] (hydrogen atom)	5.756

## COc1ccc(CC(=O)N(C)CCl)cc1

bond	radicals formed	enthalpy of homolysis (eV)
C-O	[CH3] (methyl radical) + CN(CCl)C(=O)Cc1ccc([O])cc1	2.812
C-C	[CH2]c1ccc(OC)cc1 + CN([C]=O)CCl	3.250
C-Cl	[CH2]N(C)C(=O)Cc1ccc(OC)cc1 + [Cl] (chlorine atom)	3.419
C-H	COc1ccc([CH]C(=O)N(C)CCl)cc1 + [H] (hydrogen atom)	3.696
C-N	C[N]C(=O)Cc1ccc(OC)cc1 + [CH2]Cl	3.909
C-N	COc1ccc(CC(=O)[N]CCl)cc1 + [CH3] (methyl radical)	4.017
C-N	COc1ccc(C[C]=O)cc1 + C[N]CCl	4.039
C-H	[CH2]N(CCl)C(=O)Cc1ccc(OC)cc1 + [H] (hydrogen atom)	4.131
C-H	COc1ccc(CC(=O)N(C)[CH]Cl)cc1 + [H] (hydrogen atom)	4.158
C-H	[CH2]Oc1ccc(CC(=O)N(C)CCl)cc1 + [H] (hydrogen atom)	4.239
C-C	COc1cc[c]cc1 + [CH2]C(=O)N(C)CCl	4.381
C-O	C[O] (methoxy radical) + CN(CCl)C(=O)Cc1cc[c]cc1	4.425
C-H	COc1[c]cc(CC(=O)N(C)CCl)cc1 + [H] (hydrogen atom)	4.882
C-H	COc1c[c]c(CC(=O)N(C)CCl)cc1 + [H] (hydrogen atom)	4.885

## NCC(=O)C(=O)O

bond	radicals formed	enthalpy of homolysis (eV)
C-H	N[CH]C(=O)C(=O)O + [H] (hydrogen atom)	3.030
C-N	[NH2] (amino radical) + [CH2]C(=O)C(=O)O	3.398
C-C	NC[C]=O + O=[C]O	3.470
C-C	[CH2]N + O=[C]C(=O)O	3.499
N-H	[NH]CC(=O)C(=O)O + [H] (hydrogen atom)	4.397
C-O	NCC(=O)[C]=O + [OH] (hydroxyl radical)	4.660

## CC#CCOCBr

bond	radicals formed	enthalpy of homolysis (eV)
C-Br	[CH2]OCC#CC + [Br] (bromine atom)	3.045
C-O	[CH2]C#CC + [O]CBr	3.170
C-H	CC#C[CH]OCBr + [H] (hydrogen atom)	3.763
C-O	CC#CC[O] + [CH2]Br	3.833
C-H	[CH2]C#CCOCBr + [H] (hydrogen atom)	3.964
C-H	CC#CCO[CH]Br + [H] (hydrogen atom)	4.249
C-C	[C]#CC + [CH2]OCBr	5.267
C-C	[CH3] (methyl radical) + [C]#CCOCBr	5.484